Relaxed molecules, calculated positions (Å). Atoms in no particular order

atom x y z
O1 -0.35 2.47 1.44
C2 0.58 -0.60 -0.39
O3 0.18 0.43 2.20
H4 1.30 1.45 -0.39
N5 1.78 -1.03 -2.67
C6 0.39 0.90 -0.15
H7 -1.82 -1.24 0.81
C8 0.07 1.20 1.29
H9 1.19 -1.01 0.42
H10 -0.39 1.32 -0.79
H11 -0.79 -3.00 -0.50
C12 1.27 -0.84 -1.65
H13 -1.82 -1.10 -1.60
Si14 -1.07 -1.55 -0.41
H15 -0.50 2.60 2.39

Bonds of each atom but hydrogen, with their lengths:
O1: C8 1.35, H15 0.97
C2: C6 1.53, H9 1.09, C12 1.46, Si14 1.90
O3: C8 1.20
N5: C12 1.16
C6: C2 1.53, H4 1.09, C8 1.51, H10 1.09
C8: O1 1.35, O3 1.20, C6 1.51
C12: C2 1.46, N5 1.16
Si14: C2 1.90, H7 1.47, H11 1.48, H13 1.48

Double bond: O3=C8
Triple bond: N5#C12

SMILES: N#C[C@H]([SiH3])CC(=O)O

Atoms in the order of the SMILES: N5, C12, C2, Si14, C6, C8, O3, O1

---

atom x y z
H1 -1.50 -0.99 -0.03
C2 0.25 0.11 -1.70
C3 -0.48 -0.98 0.36
H4 -0.52 -0.85 1.44
C5 0.29 0.22 -0.23
O6 0.41 2.44 1.01
H7 0.04 -2.94 0.69
O8 -1.63 1.87 -0.04
H9 -1.93 2.72 0.30
B10 -0.34 1.61 0.27
O11 1.63 0.18 0.23
N12 0.30 -2.18 0.07
H13 1.29 2.07 1.13
H14 0.14 -2.49 -0.88
N15 0.21 -0.02 -2.85
H16 1.86 -0.76 0.24

Bonds of each atom but hydrogen, with their lengths:
C2: C5 1.47, N15 1.16
C3: H1 1.09, H4 1.09, C5 1.54, N12 1.46
C5: C2 1.47, C3 1.54, B10 1.61, O11 1.42
O6: B10 1.34, H13 0.96
O8: H9 0.96, B10 1.35
B10: C5 1.61, O6 1.34, O8 1.35
O11: C5 1.42, H16 0.97
N12: C3 1.46, H7 1.01, H14 1.01
N15: C2 1.16

Triple bond: C2#N15

SMILES: N#C[C@](O)(CN)B(O)O

Atoms in the order of the SMILES: N15, C2, C5, O11, C3, N12, B10, O6, O8